**Enthalpies of isomers, calculated (isolated molecules, 298.15 K)**

**C11H14FN (±0.01 eV)**

isomer: enthalpy above the lowest of these (eV)
- CC(C)/C=N/Cc1ccc(F)cc1: 0.000
- CC(C)/C=N\Cc1ccc(F)cc1: 0.145

**C20H25N (±0.013 eV)**

- c1ccc2cc(NC[C@@H]3CCC[C@@H]4CCC[C@H]43)ccc2c1: 0.000
- c1ccc2cc(NC[C@@H]3CCC[C@@H]4CCC[C@@H]43)ccc2c1: 0.022
- c1ccc2cc(NC[C@@H]3CCC[C@H]4CCC[C@H]43)ccc2c1: 0.087
- c1ccc2cc(NC[C@@H]3CCC[C@H]4CCC[C@@H]43)ccc2c1: 0.121

**C14H26N3O2P (±0.04 eV)**

- CC(=O)N[C@@H]1[C@@H](C)C[C@@]2(/C=N/O)C[C@H](P(C)C)CN[C@@H]12: 0.000
- C[C@@H]1C[C@@H](C(C)(C)C)C[C@@]1(OCc1nnno1)P(C)C: 1.438

**C12H13NO2 (±0.03 eV)**

- Cc1ccc([C@@H](C=O)/C=C\C(N)=O)cc1: 0.000
- NC(=O)/C=C\[C@@H](C=O)Cc1ccccc1: 0.061
- CC(=O)N/C=C\[C@@H](C=O)c1ccccc1: 0.063
- CC(=O)N[C@@H](C=O)/C=C/c1ccccc1: 0.124
- O=C(O)C/N=C/C=C/Cc1ccccc1: 0.304
- CC(=O)[C@@H](C=O)/C=C/c1ccc(N)cc1: 0.552
- CC(=O)C/C=C\[C@@H](C=O)c1ccncc1: 0.947
- CC(=O)O/N=C/C=C/Cc1ccccc1: 1.614
- Nc1ccc(/C=C/[C@@H](C=O)[C@@H]2CO2)cc1: 1.800
- CC(=O)C/C=C/C=N/Oc1ccccc1: 2.185
- COc1ccc(/C=C/C=N/[C@@H]2CO2)cc1: 2.334
- C=CCC/C=C/c1ccc([N+](=O)[O-])cc1: 3.510